# Calculated enthalpies of isomers of C8H9NO3 (gas phase, 298.15 K, machine-learned potential, ±0.9 kJ/mol)

isomer: enthalpy above the lowest of these (kJ/mol)
- COC(=O)/C=N\Cc1ccco1: 8
- COC(=O)/C=N/Cc1ccco1: 0